# Conformers (computed, gas phase, atoms numbered as in the SMILES, hydrogens last, machine-learned potential, ±0.004 eV)

## FC(F)[C@@H]1CCS[C@H](C(F)(F)F)C1

conformer	shape	relative energy (eV)
1	F1-C2-C4-C5 -176°; S7-C8-C9-F10 -64°; C2 on C4 equatorial; C9 on C8 equatorial	0.000
2	F1-C2-C4-C5 69°; S7-C8-C9-F10 178°	0.101
3	F1-C2-C4-C5 55°; S7-C8-C9-F10 52°	0.152
4	F1-C2-C4-C5 179°; S7-C8-C9-F10 56°	0.200
5	F1-C2-C4-C5 -170°; S7-C8-C9-F10 62°	0.240

## CCc1cncc2c(O[C@@H]3CCCc4nsnc43)n(CO)nc12

conformer	shape	relative energy (eV)
1	C1-C2-C3-C4 107°; C7-C8-O9-C10 73°; C8-O9-C10-C11 -166°; C8-N19-C20-O21 -108°; N19-C20-O21-H40 -61°	0.000
2	C1-C2-C3-C4 108°; C7-C8-O9-C10 76°; C8-O9-C10-C11 57°; C8-N19-C20-O21 104°; N19-C20-O21-H40 63°	0.028
3	C1-C2-C3-C4 110°; C7-C8-O9-C10 100°; C8-O9-C10-C11 -91°; C8-N19-C20-O21 94°; N19-C20-O21-H40 65°	0.028
4	C1-C2-C3-C4 109°; C7-C8-O9-C10 -127°; C8-O9-C10-C11 166°; C8-N19-C20-O21 54°; N19-C20-O21-H40 66°	0.100

## CCCCCCCC(=O)OC

conformer	shape	relative energy (eV)
1	C1-C2-C3-C4 -180°; C2-C3-C4-C5 179°; C3-C4-C5-C6 -179°; C4-C5-C6-C7 179°; C5-C6-C7-C8 70°	0.000
2	C1-C2-C3-C4 -180°; C2-C3-C4-C5 -180°; C3-C4-C5-C6 -176°; C4-C5-C6-C7 -60°; C5-C6-C7-C8 -54°	0.029
3	C1-C2-C3-C4 -180°; C2-C3-C4-C5 -175°; C3-C4-C5-C6 -65°; C4-C5-C6-C7 -176°; C5-C6-C7-C8 180°	0.033
4	C1-C2-C3-C4 -180°; C2-C3-C4-C5 180°; C3-C4-C5-C6 -180°; C4-C5-C6-C7 180°; C5-C6-C7-C8 -179°	0.033
5	C1-C2-C3-C4 179°; C2-C3-C4-C5 -176°; C3-C4-C5-C6 -59°; C4-C5-C6-C7 -56°; C5-C6-C7-C8 -63°	0.038

## CCOc1nonc1NC(=O)Nc1nsc(F)c1C(=O)OC

conformer	shape	relative energy (eV)
1	C1-C2-O3-C4 -178°; C2-O3-C4-N5 -5°; N7-C8-N9-C10 130°; C8-N9-C10-O11 3°; N9-C10-N12-C13 6°; hydrogen bond N9-H···N14 1.92 Å; hydrogen bond N12-H···O20 1.98 Å	0.000
2	C1-C2-O3-C4 77°; C2-O3-C4-N5 9°; N7-C8-N9-C10 -127°; C8-N9-C10-O11 -4°; N9-C10-N12-C13 -5°; hydrogen bond N9-H···N14 1.93 Å; hydrogen bond N12-H···O20 1.97 Å	0.017
3	C1-C2-O3-C4 76°; C2-O3-C4-N5 9°; N7-C8-N9-C10 -128°; C8-N9-C10-O11 -3°; N9-C10-N12-C13 -5°; hydrogen bond N9-H···N14 1.92 Å	0.119
4	C1-C2-O3-C4 79°; C2-O3-C4-N5 1°; N7-C8-N9-C10 -2°; C8-N9-C10-O11 178°; N9-C10-N12-C13 178°; hydrogen bond N12-H···N7 1.98 Å	0.184
5	C1-C2-O3-C4 78°; C2-O3-C4-N5 1°; N7-C8-N9-C10 3°; C8-N9-C10-O11 179°; N9-C10-N12-C13 178°; hydrogen bond N12-H···N7 2.04 Å	0.216

## CCc1oc(CO)cc1Oc1[nH]c([C@@H](O)C(=O)OC)cc1P(C)C

conformer	shape	relative energy (eV)
1	C1-C2-C3-O4 -63°; O4-C5-C6-O7 -69°; C5-C6-O7-H32 57°; C8-C9-O10-C11 -60°; C9-O10-C11-N12 129°; hydrogen bond O15-H···O17 2.04 Å	0.000
2	C1-C2-C3-O4 -72°; O4-C5-C6-O7 68°; C5-C6-O7-H32 -54°; C8-C9-O10-C11 178°; C9-O10-C11-N12 92°; hydrogen bond O15-H···O17 2.03 Å	0.051
3	C1-C2-C3-O4 66°; O4-C5-C6-O7 -175°; C5-C6-O7-H32 -175°; C8-C9-O10-C11 -162°; C9-O10-C11-N12 63°; hydrogen bond O15-H···O17 2.03 Å	0.080
4	C1-C2-C3-O4 83°; O4-C5-C6-O7 68°; C5-C6-O7-H32 -57°; C8-C9-O10-C11 -119°; C9-O10-C11-N12 -124°	0.088
5	C1-C2-C3-O4 86°; O4-C5-C6-O7 69°; C5-C6-O7-H32 47°; C8-C9-O10-C11 155°; C9-O10-C11-N12 111°; hydrogen bond O15-H···O17 2.09 Å	0.099

## NC(=O)[C@@H]1C[C@@]2(CCc3ncn[nH]3)SCSC[C@H]12

conformer	shape	relative energy (eV)
1	H19-N1-C2-O3 -7°; N1-C2-C4-C5 -22°; C5-C6-C7-C8 78°; C6-C7-C8-C9 -69°; C7-C8-C9-N10 -45°; hydrogen bond N1-H···N10 2.13 Å	0.000
2	H19-N1-C2-O3 -8°; N1-C2-C4-C5 -27°; C5-C6-C7-C8 73°; C6-C7-C8-C9 -119°; C7-C8-C9-N10 51°; C5 on C6 equatorial; C7 on C6 axial; C4 on C18 equatorial; hydrogen bond N1-H···N10 2.12 Å	0.042
3	H19-N1-C2-O3 -173°; N1-C2-C4-C5 179°; C5-C6-C7-C8 76°; C6-C7-C8-C9 -75°; C7-C8-C9-N10 151°; hydrogen bond N13-H···O3 1.93 Å	0.054
4	H19-N1-C2-O3 -8°; N1-C2-C4-C5 162°; C5-C6-C7-C8 75°; C6-C7-C8-C9 87°; C7-C8-C9-N10 44°; C5 on C6 equatorial; C7 on C6 axial; C4 on C18 equatorial	0.089
5	H19-N1-C2-O3 -172°; N1-C2-C4-C5 -36°; C5-C6-C7-C8 65°; C6-C7-C8-C9 -99°; C7-C8-C9-N10 100°	0.116